Calculated conformers (gas phase, atoms numbered as in the SMILES, hydrogens last, machine-learned potential, ±0.4 kJ/mol)

**CN(C)CC(=O)CCN**

conformer: shape, relative energy (kJ/mol)
1: C1-N2-C4-C5 167°; N2-C4-C5-O6 135°; C4-C5-C7-C8 -51°; C5-C7-C8-N9 -52°; C7-C8-N9-H22 -178°, 0.00
2: C1-N2-C4-C5 70°; N2-C4-C5-O6 -140°; C4-C5-C7-C8 180°; C5-C7-C8-N9 66°; C7-C8-N9-H22 57°, 0.27
3: C1-N2-C4-C5 -68°; N2-C4-C5-O6 134°; C4-C5-C7-C8 176°; C5-C7-C8-N9 175°; C7-C8-N9-H22 64°, 4.05
4: C1-N2-C4-C5 -171°; N2-C4-C5-O6 -141°; C4-C5-C7-C8 88°; C5-C7-C8-N9 65°; C7-C8-N9-H22 -52°, 4.59
5: C1-N2-C4-C5 -75°; N2-C4-C5-O6 125°; C4-C5-C7-C8 104°; C5-C7-C8-N9 63°; C7-C8-N9-H22 66°, 5.06

**C#CCc1cccc(/C=C\C(C)=O)c1**

1: C2-C3-C4-C5 -159°; C7-C8-C9-C10 146°; C9-C10-C11-C12 -45°, 0.00
2: C2-C3-C4-C5 16°; C7-C8-C9-C10 -142°; C9-C10-C11-C12 56°, 2.38
3: C2-C3-C4-C5 -7°; C7-C8-C9-C10 146°; C9-C10-C11-C12 -56°, 2.38
4: C2-C3-C4-C5 -8°; C7-C8-C9-C10 -144°; C9-C10-C11-C12 56°, 2.45

**COCOC[SiH3]**

1: C1-O2-C3-O4 66°; O2-C3-O4-C5 66°; C3-O4-C5-Si6 -177°, 0.00
2: C1-O2-C3-O4 65°; O2-C3-O4-C5 67°; C3-O4-C5-Si6 87°, 5.98
3: C1-O2-C3-O4 71°; O2-C3-O4-C5 67°; C3-O4-C5-Si6 -100°, 6.92
4: C1-O2-C3-O4 -67°; O2-C3-O4-C5 180°; C3-O4-C5-Si6 -179°, 11.01
5: C1-O2-C3-O4 179°; O2-C3-O4-C5 -66°; C3-O4-C5-Si6 -178°, 12.03

**CCc1cc2c(C(C)=O)nccc2c(C)c1[C@@H](F)[N+](=O)[O-]**

1: C1-C2-C3-C4 98°; C5-C6-C7-C8 165°; C14-C16-C17-F18 -49°; C16-C17-N19-O20 63°, 0.00
2: C1-C2-C3-C4 99°; C5-C6-C7-C8 -164°; C14-C16-C17-F18 -49°; C16-C17-N19-O20 64°, 0.45
3: C1-C2-C3-C4 -98°; C5-C6-C7-C8 164°; C14-C16-C17-F18 -61°; C16-C17-N19-O20 55°, 1.21
4: C1-C2-C3-C4 -82°; C5-C6-C7-C8 -160°; C14-C16-C17-F18 136°; C16-C17-N19-O20 -117°, 6.60
5: C1-C2-C3-C4 -82°; C5-C6-C7-C8 166°; C14-C16-C17-F18 137°; C16-C17-N19-O20 -114°, 7.45

**CO[C@@H]1[C@H]2CCC[C@@H]2C[C@H]2COCC[C@@H]21**

1: C1-O2-C3-C4 -65°, 0.00
2: C1-O2-C3-C4 -65°, 0.12
3: C1-O2-C3-C4 48°, 11.79
4: C1-O2-C3-C4 -66°, 21.38
5: C1-O2-C3-C4 -68°, 23.66

**N#Cc1ccc(C(=S)COC(F)(F)F)cc1**

1: C5-C6-C7-S8 26°; C6-C7-C9-O10 40°; C7-C9-O10-C11 82°; C9-O10-C11-F12 -178°, 0.00
2: C5-C6-C7-S8 157°; C6-C7-C9-O10 -52°; C7-C9-O10-C11 166°; C9-O10-C11-F12 177°, 0.38
3: C5-C6-C7-S8 168°; C6-C7-C9-O10 -172°; C7-C9-O10-C11 -109°; C9-O10-C11-F12 -65°, 7.10